Bond dissociation enthalpies (calculated, isolated molecules, 298.15 K, ±2 kJ/mol):

**ClCCCCCBr**

{"bond": "C-Cl", "radicals_formed": "[Cl] (chlorine atom) + [CH2]CCCCBr", "bond_dissociation_enthalpy_kj_per_mol": 355}
{"bond": "C-C", "radicals_formed": "[CH2]Cl + [CH2]CCCBr", "bond_dissociation_enthalpy_kj_per_mol": 370}
{"bond": "C-C", "radicals_formed": "[CH2]CCl + [CH2]CCBr", "bond_dissociation_enthalpy_kj_per_mol": 373}
{"bond": "C-C", "radicals_formed": "[CH2]CCCl + [CH2]CBr", "bond_dissociation_enthalpy_kj_per_mol": 366}
{"bond": "C-C", "radicals_formed": "[CH2]CCCCl + [CH2]Br", "bond_dissociation_enthalpy_kj_per_mol": 375}
{"bond": "C-Br", "radicals_formed": "[CH2]CCCCCl + [Br] (bromine atom)", "bond_dissociation_enthalpy_kj_per_mol": 298}
{"bond": "C-H", "radicals_formed": "Cl[CH]CCCCBr + [H] (hydrogen atom)", "bond_dissociation_enthalpy_kj_per_mol": 407}
{"bond": "C-H", "radicals_formed": "ClC[CH]CCCBr + [H] (hydrogen atom)", "bond_dissociation_enthalpy_kj_per_mol": 408}
{"bond": "C-H", "radicals_formed": "ClCC[CH]CCBr + [H] (hydrogen atom)", "bond_dissociation_enthalpy_kj_per_mol": 416}
{"bond": "C-H", "radicals_formed": "ClCCC[CH]CBr + [H] (hydrogen atom)", "bond_dissociation_enthalpy_kj_per_mol": 401}
{"bond": "C-H", "radicals_formed": "ClCCCC[CH]Br + [H] (hydrogen atom)", "bond_dissociation_enthalpy_kj_per_mol": 411}

**CC#CC(CO)CC(N)=O**

{"bond": "C-C", "radicals_formed": "[CH3] (methyl radical) + [C]#CC(CO)CC(N)=O", "bond_dissociation_enthalpy_kj_per_mol": 524}
{"bond": "C-C", "radicals_formed": "[C]#CC + NC(=O)C[CH]CO", "bond_dissociation_enthalpy_kj_per_mol": 518}
{"bond": "C-C", "radicals_formed": "CC#C[CH]CC(N)=O + [CH2]O", "bond_dissociation_enthalpy_kj_per_mol": 325}
{"bond": "C-O", "radicals_formed": "[CH2]C(C#CC)CC(N)=O + [OH] (hydroxyl radical)", "bond_dissociation_enthalpy_kj_per_mol": 413}
{"bond": "C-C", "radicals_formed": "CC#C[CH]CO + [CH2]C(N)=O", "bond_dissociation_enthalpy_kj_per_mol": 328}
{"bond": "C-C", "radicals_formed": "[CH2]C(C#CC)CO + N[C]=O", "bond_dissociation_enthalpy_kj_per_mol": 378}
{"bond": "C-N", "radicals_formed": "CC#CC(CO)C[C]=O + [NH2] (amino radical)", "bond_dissociation_enthalpy_kj_per_mol": 421}
{"bond": "C-H", "radicals_formed": "[CH2]C#CC(CO)CC(N)=O + [H] (hydrogen atom)", "bond_dissociation_enthalpy_kj_per_mol": 381}
{"bond": "C-H", "radicals_formed": "CC#C[C](CO)CC(N)=O + [H] (hydrogen atom)", "bond_dissociation_enthalpy_kj_per_mol": 367}
{"bond": "C-H", "radicals_formed": "CC#CC([CH]O)CC(N)=O + [H] (hydrogen atom)", "bond_dissociation_enthalpy_kj_per_mol": 398}
{"bond": "O-H", "radicals_formed": "CC#CC(C[O])CC(N)=O + [H] (hydrogen atom)", "bond_dissociation_enthalpy_kj_per_mol": 450}
{"bond": "C-H", "radicals_formed": "CC#CC([CH]C(N)=O)CO + [H] (hydrogen atom)", "bond_dissociation_enthalpy_kj_per_mol": 404}
{"bond": "N-H", "radicals_formed": "CC#CC(CO)CC([NH])=O + [H] (hydrogen atom)", "bond_dissociation_enthalpy_kj_per_mol": 477}

**O=CC1CC(CO)CO1**

{"bond": "C-C", "radicals_formed": "[CH]=O (formyl radical) + OCC1C[CH]OC1", "bond_dissociation_enthalpy_kj_per_mol": 327}
{"bond": "C-C", "radicals_formed": "O=CC1C[CH]CO1 + [CH2]O", "bond_dissociation_enthalpy_kj_per_mol": 360}
{"bond": "C-O", "radicals_formed": "[CH2]C1COC(C=O)C1 + [OH] (hydroxyl radical)", "bond_dissociation_enthalpy_kj_per_mol": 396}
{"bond": "C-H", "radicals_formed": "O=[C]C1CC(CO)CO1 + [H] (hydrogen atom)", "bond_dissociation_enthalpy_kj_per_mol": 378}
{"bond": "C-H", "radicals_formed": "O=C[C]1CC(CO)CO1 + [H] (hydrogen atom)", "bond_dissociation_enthalpy_kj_per_mol": 329}
{"bond": "C-H", "radicals_formed": "O=CC1[CH]C(CO)CO1 + [H] (hydrogen atom)", "bond_dissociation_enthalpy_kj_per_mol": 416}
{"bond": "C-H", "radicals_formed": "O=CC1C[C](CO)CO1 + [H] (hydrogen atom)", "bond_dissociation_enthalpy_kj_per_mol": 413}
{"bond": "C-H", "radicals_formed": "O=CC1CC([CH]O)CO1 + [H] (hydrogen atom)", "bond_dissociation_enthalpy_kj_per_mol": 397}
{"bond": "O-H", "radicals_formed": "[O]CC1COC(C=O)C1 + [H] (hydrogen atom)", "bond_dissociation_enthalpy_kj_per_mol": 443}
{"bond": "C-H", "radicals_formed": "O=CC1CC(CO)[CH]O1 + [H] (hydrogen atom)", "bond_dissociation_enthalpy_kj_per_mol": 399}

**C=Cc1nc(C(F)(F)F)c[nH]1**

{"bond": "C-C", "radicals_formed": "[CH]=C (vinyl radical) + FC(F)(F)c1c[nH][c]n1", "bond_dissociation_enthalpy_kj_per_mol": 517}
{"bond": "C-C", "radicals_formed": "C=Cc1n[c]c[nH]1 + F[C](F)F", "bond_dissociation_enthalpy_kj_per_mol": 483}
{"bond": "C-F", "radicals_formed": "C=Cc1nc([C](F)F)c[nH]1 + [F] (fluorine atom)", "bond_dissociation_enthalpy_kj_per_mol": 532}
{"bond": "C-H", "radicals_formed": "[CH]=Cc1nc(C(F)(F)F)c[nH]1 + [H] (hydrogen atom)", "bond_dissociation_enthalpy_kj_per_mol": 463}
{"bond": "C-H", "radicals_formed": "C=[C]c1nc(C(F)(F)F)c[nH]1 + [H] (hydrogen atom)", "bond_dissociation_enthalpy_kj_per_mol": 450}
{"bond": "C-H", "radicals_formed": "C=Cc1nc(C(F)(F)F)[c][nH]1 + [H] (hydrogen atom)", "bond_dissociation_enthalpy_kj_per_mol": 509}
{"bond": "N-H", "radicals_formed": "C=CC1=NC(C(F)(F)F)=C[N]1 + [H] (hydrogen atom)", "bond_dissociation_enthalpy_kj_per_mol": 388}